Reaction enthalpies from bond strengths (calculated, gas phase, 298.15 K, bond dissociation enthalpies in kJ/mol, from a machine-learned potential, ±2 kJ/mol)

CCCc1cccc(OC)c1 + water (O) → ethanol (CCO) + COc1cccc(C)c1
Broken: C-C in CCCc1cccc(OC)c1 320.7, O-H in water (O) 496.4
Formed: C-O in ethanol (CCO) 392.7, C-H in COc1cccc(C)c1 374.0
ΔH = 817.1 - 766.7 = 50.4 kJ/mol

CCCc1cccc(P(=O)(OC)OC)c1 + chlorine (ClCl) → CCCc1cc(P(=O)(OC)OC)ccc1Cl + hydrogen chloride (Cl)
Broken: C-H in CCCc1cccc(P(=O)(OC)OC)c1 470.3, Cl-Cl in chlorine (ClCl) 242.0
Formed: C-Cl in CCCc1cc(P(=O)(OC)OC)ccc1Cl 406.8, H-Cl in hydrogen chloride (Cl) 431.1
ΔH = 712.3 - 837.9 = -125.6 kJ/mol

CCCc1cccc(SC)c1 + hydrogen bromide (Br) → CCCBr + methylthiobenzene (CSc1ccccc1)
Broken: C-C in CCCc1cccc(SC)c1 429.7, Br-H in hydrogen bromide (Br) 364.7
Formed: C-Br in CCCBr 298.8, C-H in methylthiobenzene (CSc1ccccc1) 466.4
ΔH = 794.4 - 765.2 = 29.2 kJ/mol